# Geometry and vibrations (computed, gas phase, Å, at the energy minimum)

## C#COCC[C@H](S)Sc1n[nH]c(S)n1, C7H9N3OS3

23
C7H9N3OS3
C -0.9287 -4.6312 0.2503
C -1.1673 -3.6199 -0.3574
O -1.4134 -2.5362 -1.0349
C -1.4686 -1.3347 -0.2250
C -0.1320 -1.0348 0.4159
C 1.0157 -0.9214 -0.5848
S 2.6326 -0.7954 0.2282
S 0.7275 0.2960 -1.9057
C 0.3604 1.7381 -0.9933
N -0.4349 2.6553 -1.5157
N -0.3913 3.6343 -0.5724
C 0.3794 3.2559 0.4578
S 0.6180 4.2457 1.8730
N 0.8849 2.0581 0.2318
H -0.7313 -5.5353 0.7665
H -1.7684 -0.5606 -0.9249
H -2.2382 -1.4685 0.5353
H -0.2174 -0.1104 0.9884
H 0.1236 -1.8281 1.1194
H 1.0787 -1.8496 -1.1555
H 2.4088 0.4177 0.7481
H -0.9003 4.4888 -0.7078
H 1.5619 3.4364 2.3626

Harmonic vibrations (cm^-1): 11, 27, 33, 50, 87, 102, 138, 140, 175, 210, 252, 261, 310, 322, 332, 365, 408, 413, 467, 484, 513, 533, 565, 588, 611, 628, 691, 733, 787, 815, 890, 920, 936, 988, 996, 1039, 1092, 1110, 1126, 1137, 1215, 1247, 1259, 1292, 1307, 1325, 1379, 1404, 1412, 1475, 1480, 1500, 1523, 2222, 2695, 2724, 3058, 3067, 3074, 3109, 3149, 3478, 3672
Zero-point energy: 414.8 kJ/mol
Entropy at 298.15 K (vibrations below 60 cm^-1 counted as 60): 533.4 J/(mol K)
Rotational constants (GHz): 0.826, 0.252, 0.241

## C#COCC[C@]1(N)C[C@H](Cl)[C@](C)(C(C)(C)C)C1, C14H24ClNO

41
C14H24ClNO
C -5.5200 1.5964 0.1143
C -4.4285 1.8755 -0.3097
O -3.2536 2.1585 -0.7918
C -2.2501 2.4325 0.2233
C -1.9299 1.2326 1.0889
C -1.3083 0.0319 0.3665
N -2.2348 -0.6753 -0.5251
C -0.7582 -0.9889 1.3624
C 0.1614 -1.8190 0.4890
Cl 1.1019 -2.9959 1.4661
C 0.9043 -0.8278 -0.4727
C 0.8683 -1.4666 -1.8655
C 2.3635 -0.3871 -0.0991
C 2.7880 0.8160 -0.9574
C 3.3957 -1.4876 -0.3795
C 2.4802 0.0433 1.3674
C -0.0495 0.4063 -0.4277
H -6.4960 1.3782 0.4653
H -2.6118 3.2617 0.8316
H -1.3872 2.7598 -0.3503
H -1.2318 1.5873 1.8532
H -2.8357 0.9150 1.6127
H -2.5584 -0.0487 -1.2510
H -3.0610 -0.9569 -0.0088
H -0.1905 -0.4887 2.1482
H -1.5383 -1.5916 1.8283
H -0.4541 -2.4555 -0.1373
H 1.3601 -2.4392 -1.8611
H 1.3535 -0.8424 -2.6144
H -0.1689 -1.6120 -2.1654
H 2.2023 1.7107 -0.7528
H 3.8292 1.0528 -0.7342
H 2.7241 0.6027 -2.0234
H 3.4830 -1.6803 -1.4482
H 3.1616 -2.4213 0.1211
H 4.3726 -1.1513 -0.0287
H 1.7940 0.8570 1.6089
H 3.4905 0.4116 1.5518
H 2.2945 -0.7795 2.0528
H -0.2966 0.7502 -1.4339
H 0.4344 1.2357 0.0866

Harmonic vibrations (cm^-1): 27, 42, 64, 88, 109, 137, 168, 180, 197, 209, 223, 245, 249, 254, 272, 299, 302, 324, 330, 355, 364, 378, 398, 411, 422, 432, 449, 458, 510, 523, 534, 559, 568, 598, 624, 656, 801, 803, 829, 860, 886, 906, 919, 934, 943, 949, 955, 966, 974, 982, 1034, 1038, 1050, 1074, 1090, 1098, 1125, 1136, 1141, 1175, 1184, 1219, 1243, 1255, 1262, 1268, 1279, 1292, 1332, 1345, 1352, 1365, 1386, 1396, 1400, 1404, 1411, 1418, 1436, 1469, 1478, 1486, 1491, 1499, 1502, 1506, 1509, 1513, 1519, 1525, 1533, 1665, 2222, 3022, 3032, 3037, 3039, 3043, 3048, 3056, 3063, 3071, 3092, 3100, 3103, 3106, 3109, 3118, 3119, 3129, 3134, 3139, 3141, 3161, 3478, 3487, 3573
Zero-point energy: 946.2 kJ/mol
Entropy at 298.15 K (vibrations below 60 cm^-1 counted as 60): 576.9 J/(mol K)
Rotational constants (GHz): 0.776, 0.241, 0.216

## C#COCC[C@]1(N)C[C@H](Cl)[C@@](C)(C(C)(C)C)C1, C14H24ClNO

41
C14H24ClNO
C -2.2205 -3.7383 1.2691
C -2.2949 -2.6221 1.7140
O -2.3513 -1.4171 2.1995
C -3.2905 -0.5502 1.5129
C -2.8643 -0.2264 0.0996
C -1.5292 0.5166 -0.0456
N -1.4479 1.7392 0.7590
C -1.2979 0.9178 -1.5006
C 0.1956 1.1803 -1.5525
Cl 0.7452 1.3209 -3.2565
C 0.8498 0.0402 -0.7264
C 1.1226 -1.1743 -1.6207
C 2.1479 0.5032 0.0120
C 3.1597 1.1054 -0.9684
C 1.8643 1.5651 1.0808
C 2.8090 -0.6887 0.7117
C -0.2975 -0.3588 0.2566
H -2.1553 -4.7325 0.9079
H -3.3296 0.3378 2.1377
H -4.2668 -1.0347 1.5225
H -3.6580 0.3970 -0.3264
H -2.8381 -1.1468 -0.4883
H -1.3913 1.5225 1.7458
H -2.2678 2.3177 0.6173
H -1.5510 0.0893 -2.1650
H -1.8856 1.7865 -1.7992
H 0.4145 2.1456 -1.1099
H 1.9509 -1.0123 -2.3060
H 0.2419 -1.4034 -2.2218
H 1.3375 -2.0483 -1.0088
H 2.7939 2.0331 -1.4071
H 3.4032 0.4249 -1.7825
H 4.0837 1.3308 -0.4339
H 1.3061 1.1600 1.9239
H 2.8143 1.9349 1.4689
H 1.3051 2.4143 0.6928
H 2.1054 -1.2187 1.3559
H 3.2216 -1.4006 -0.0018
H 3.6296 -0.3334 1.3362
H -0.5547 -1.4054 0.0953
H -0.0097 -0.2712 1.3018

Harmonic vibrations (cm^-1): 24, 50, 67, 85, 100, 112, 168, 172, 196, 213, 248, 264, 273, 282, 287, 298, 304, 312, 335, 341, 371, 383, 402, 412, 418, 437, 453, 458, 509, 517, 532, 550, 567, 613, 636, 693, 794, 797, 823, 843, 860, 882, 907, 922, 947, 952, 955, 963, 976, 993, 1032, 1045, 1056, 1064, 1067, 1090, 1124, 1129, 1153, 1157, 1190, 1217, 1237, 1255, 1263, 1269, 1289, 1289, 1317, 1336, 1353, 1362, 1371, 1391, 1404, 1408, 1414, 1416, 1438, 1471, 1481, 1483, 1489, 1491, 1498, 1502, 1507, 1508, 1518, 1524, 1525, 1651, 2222, 3016, 3029, 3034, 3040, 3045, 3049, 3066, 3067, 3074, 3099, 3100, 3103, 3107, 3111, 3117, 3122, 3126, 3130, 3136, 3143, 3146, 3478, 3483, 3578
Zero-point energy: 945.7 kJ/mol
Entropy at 298.15 K (vibrations below 60 cm^-1 counted as 60): 575.8 J/(mol K)
Rotational constants (GHz): 0.611, 0.288, 0.257